# Electron affinities of radicals, calculated (isolated molecules, 298.15 K, ±0.5 kcal/mol)

| radical | anion | electron affinity (kcal/mol) |
| --- | --- | --- |
| C=C(c1ccc(B([O])OCCN)c(S)c1CO)C(F)F | C=C(c1ccc(B([O-])OCCN)c(S)c1CO)C(F)F | 78.6 |
| C=C(c1ccc(B(O)OCC[NH])c(S)c1CO)C(F)F | C=C(c1ccc(B(O)OCC[NH-])c(S)c1CO)C(F)F | 21.8 |
| C=C(C1=NN=N[N]1)C(N)C(F)F | C=C(c1nnn[n-]1)C(N)C(F)F | 96.2 |
| C=C(c1nonc1[S])S(N)(=O)=O | C=C(c1nonc1[S-])S(N)(=O)=O | 88.1 |
| C=C(c1nonc1S)S([NH])(=O)=O | C=C(c1nonc1S)S([NH-])(=O)=O | 97.1 |